## Geometry and vibrations (calculated, gas phase, Å, at the energy minimum)

### OCC[C@@H](O)/C=C\OC(F)(F)F, C6H9F3O3

21
OCC[C@@H](O)/C=C\OC(F)(F)F
C 0.569 -0.663 3.508
H -0.585 2.643 -2.650
F 0.611 -1.962 3.806
H 0.786 1.677 -0.947
H -0.884 0.301 0.182
H 0.841 0.558 -2.311
F -0.351 -0.086 4.252
O -1.562 0.994 -3.249
C -0.956 1.724 -2.202
C 0.193 0.977 -1.539
H -1.748 0.117 -2.901
C 0.881 -0.874 -0.013
H 1.947 -1.563 1.696
C 1.110 -1.018 1.286
H 1.579 -1.343 -0.694
O 0.251 -0.449 2.216
H -1.400 -1.723 -0.817
F 1.759 -0.152 3.823
C -0.272 -0.132 -0.611
H -1.696 2.003 -1.442
O -1.074 -1.028 -1.393

Vibrational wavenumbers, cm⁻¹: 12, 27, 44, 80, 107, 175, 191, 211, 282, 324, 369, 414, 434, 455, 511, 520, 554, 580, 628, 635, 736, 766, 841, 896, 929, 942, 965, 1052, 1076, 1095, 1114, 1154, 1210, 1214, 1241, 1255, 1278, 1314, 1324, 1340, 1374, 1396, 1424, 1452, 1461, 1471, 1520, 1732, 2990, 3042, 3049, 3096, 3098, 3192, 3228, 3799, 3839
Zero-point energy: 99.3 kcal/mol
Entropy at 298.15 K (vibrations below 60 cm^-1 counted as 60): 467.5 J/(mol K)
Rotational constants (GHz): 2.253, 0.330, 0.323

### O=[N+]([O-])c1ccc(CCC[SiH3])cc1, C9H13NO2Si

26
O=[N+]([O-])c1ccc(CCC[SiH3])cc1
H 0.216 -0.326 2.337
H -1.737 -0.246 -0.028
H -3.590 -2.930 -1.658
C 1.654 2.299 0.800
C -0.603 -1.896 -0.853
C 1.000 -0.354 0.342
H -3.113 -0.802 -2.649
H 0.804 2.059 2.745
N 1.999 3.704 1.042
H 1.875 -0.051 -1.597
C 1.966 1.734 -0.427
H -2.094 -1.794 0.709
C 0.619 -1.781 0.066
O 1.706 4.181 2.129
O 2.558 4.313 0.142
H -0.382 -1.397 -1.800
C 1.634 0.406 -0.646
H 0.409 -2.290 1.008
C 0.704 0.251 1.563
H 2.460 2.329 -1.179
H -0.758 -2.951 -1.087
H -4.577 -0.937 -0.747
C 1.027 1.580 1.804
H 1.463 -2.295 -0.398
C -1.878 -1.308 -0.247
Si -3.362 -1.499 -1.370

Vibrational wavenumbers, cm⁻¹: 26, 35, 57, 65, 103, 145, 164, 181, 239, 274, 353, 369, 416, 419, 522, 526, 535, 604, 628, 641, 704, 740, 762, 771, 801, 851, 860, 870, 895, 948, 956, 965, 969, 985, 996, 1016, 1036, 1067, 1115, 1134, 1145, 1188, 1198, 1235, 1256, 1312, 1332, 1347, 1371, 1382, 1388, 1448, 1459, 1493, 1497, 1535, 1584, 1650, 1654, 2243, 2245, 2254, 3019, 3029, 3038, 3061, 3079, 3089, 3181, 3187, 3233, 3234
Zero-point energy: 127.4 kcal/mol
Entropy at 298.15 K (vibrations below 60 cm^-1 counted as 60): 487.2 J/(mol K)
Rotational constants (GHz): 1.431, 0.279, 0.268

### COC(=O)[C@@H]1CCC[C@@H](OC(C)=O)C1, C10H16O4

30
COC(=O)[C@@H]1CCC[C@@H](OC(C)=O)C1
H 3.673 -0.334 3.297
H -0.991 2.289 -1.401
C 0.847 0.211 0.479
H -4.169 -2.829 -1.090
O 2.940 -0.418 1.357
O -1.820 -0.737 -0.215
C -3.029 -1.083 -0.693
C 1.921 0.445 1.509
H 0.721 -0.867 0.370
H 4.753 -0.983 2.032
H 1.500 1.850 -0.752
O 1.908 1.307 2.352
C -1.548 0.684 -0.129
H -1.894 1.023 -2.216
H 0.531 1.014 -2.875
H 2.228 0.304 -1.181
H -0.307 1.911 1.093
H -2.428 -2.989 -1.421
H -2.996 -2.999 0.242
H -0.801 0.416 1.865
C 1.298 0.781 -0.873
H -2.467 1.177 0.183
C -0.467 0.845 0.921
C -1.106 1.206 -1.487
C 0.213 0.581 -1.926
C 4.022 -0.221 2.274
H 0.070 -0.488 -2.095
O -3.870 -0.291 -1.032
C -3.174 -2.575 -0.744
H 4.445 0.772 2.152

Vibrational wavenumbers, cm⁻¹: 22, 41, 53, 60, 90, 116, 135, 156, 191, 214, 259, 266, 300, 328, 375, 410, 460, 489, 492, 605, 641, 660, 713, 771, 810, 837, 871, 909, 915, 924, 957, 987, 1018, 1048, 1063, 1064, 1072, 1080, 1116, 1149, 1174, 1186, 1209, 1224, 1231, 1273, 1285, 1302, 1337, 1344, 1367, 1380, 1384, 1390, 1405, 1417, 1422, 1478, 1480, 1481, 1488, 1489, 1495, 1496, 1507, 1509, 1790, 1796, 3021, 3037, 3042, 3057, 3065, 3066, 3068, 3089, 3095, 3100, 3104, 3108, 3140, 3147, 3180, 3181
Zero-point energy: 160.8 kcal/mol
Entropy at 298.15 K (vibrations below 60 cm^-1 counted as 60): 511.7 J/(mol K)
Rotational constants (GHz): 1.407, 0.333, 0.315